# Isomers, calculated (gas phase, 298.15 K)

## C10H13NO3 (±1 kJ/mol)

isomer: ΔH relative to the lowest isomer listed (kJ/mol)
CC(=O)[C@@H]1C(=O)NC(=O)[C@@H]1C1CCC1: 11
CC(=O)[C@@H]1C(=O)NC(=O)[C@H]1C1CCC1: 0

## C10H12F2N2O2 (±3 kJ/mol)

CCOCc1ccc(C(F)F)c(/C=N/O)n1: 263
COc1cc(NC(C)=O)nc(C(F)F)c1C: 19
Cc1cnc([C@@H](N)C(F)F)c(C)c1C(=O)O: 0

## C5H7FO (±0.7 kJ/mol)

C=C(/C=C/O)CF: 6
C=C(/C=C\O)CF: 0

## C9H17N (±0.8 kJ/mol)

C=C(C)[C@@H]1CC[C@H](CN)C1: 1
C=C(C)[C@@H]1CC[C@@H](CN)C1: 0

## C10H12O3 (±1 kJ/mol)

C=C[C@@H](CO)O/C=C/c1ccco1: 2
C=C[C@@H](CO)O/C=C\c1ccco1: 0

## C4H5NO (±1.2 kJ/mol)

C#C/C(C)=N\O: 274
C#CCC(N)=O: 69
CC#CC(N)=O: 68
C=C=CC(N)=O: 60
2-aminofuran (Nc1ccco1): 23
C/C(C#N)=C/O: 20
C[C@@H](C#N)C=O: 17
C/C(O)=C/C#N: 0

## C18H33N5O (±1.4 kJ/mol)

C[C@@H]1CC[C@@H]2[C@H](CCN[C@@H]2N(C)[C@H](OC(C)(C)C)c2nnc[nH]2)C1: 37
C[C@@H]1CC[C@H]2[C@@H](CCN[C@@H]2N(C)[C@@H](OC(C)(C)C)c2nnc[nH]2)C1: 24
C[C@@H]1CC[C@@H]2[C@@H](CCN[C@H]2N(C)[C@@H](OC(C)(C)C)c2nnc[nH]2)C1: 17
C[C@@H]1CC[C@@H]2[C@H](CCN[C@H]2N(C)[C@H](OC(C)(C)C)c2nnc[nH]2)C1: 0

## C8H8O2 (±0.8 kJ/mol)

C#C[C@@H]1COC(=O)[C@@H]1C=C: 5
C#C[C@@H]1COC(=O)[C@H]1C=C: 0